**Geometry (calculated, isolated molecules, Å, at the energy minimum)**

F[C@@H]1CCN[C@@H](/N=C\[C@@H]2CSSC[C@@H]3CCNC[C@@H]32)C1, C14H24FN3S2:

Rotational constants (GHz): 0.465, 0.158, 0.134

44
C14H24FN3S2
H 3.56 0.20 2.89
C -1.23 -0.70 -0.22
C -2.43 -1.03 0.67
H 2.62 3.44 1.21
S -3.29 -0.85 -2.83
H -2.58 -0.23 1.40
H -0.37 -0.85 0.43
H -1.26 -3.91 -1.46
H 2.33 1.46 2.87
N -2.13 -2.26 1.41
H -3.33 -1.10 0.06
C 3.31 2.79 0.67
H -3.32 1.14 -0.35
H -1.84 -4.27 0.91
H 4.53 2.46 2.40
C 1.63 0.98 0.26
H -1.39 2.14 1.13
H 2.01 2.66 -1.04
F 4.23 3.62 0.03
H -0.40 -3.28 0.80
H -0.97 -0.61 -3.21
H 0.01 -1.93 -1.46
C 4.03 1.88 1.63
C 3.04 0.91 2.25
N 2.38 0.15 1.19
C -1.69 -3.08 -0.89
C -2.52 1.43 -1.03
N 0.56 1.70 0.95
H 4.79 1.32 1.07
H -2.77 -3.07 -1.10
H 1.75 -0.53 1.59
H -1.49 -2.29 -3.38
C -1.56 -1.40 -2.75
C -0.64 1.59 0.55
H 3.31 1.46 -0.99
H -2.99 -2.63 1.80
C -1.07 -1.76 -1.35
H -2.43 2.52 -0.97
C -1.18 0.79 -0.63
H 1.25 0.32 -0.52
C 2.57 2.00 -0.39
H -0.50 0.91 -1.47
C -1.47 -3.29 0.60
S -3.04 1.17 -2.73

F[C@@H]1CCOc2nnc(OCBr)cc21, C8H8BrFN2O2:

Rotational constants (GHz): 1.400, 0.219, 0.205

22
C8H8BrFN2O2
N 0.12 -0.72 2.02
C -0.02 0.30 -0.53
N -0.93 -1.04 1.25
C -0.14 0.78 -1.95
C 2.23 -0.27 3.56
H 0.84 0.76 -2.44
H -2.78 0.80 -1.52
O 2.10 0.42 2.35
C 1.05 0.62 0.26
O -2.09 -0.94 -0.65
C 1.05 0.08 1.55
H -1.43 0.50 -3.63
C -1.17 -0.02 -2.70
C -2.40 -0.18 -1.82
C -1.00 -0.54 0.03
Br 3.01 -2.03 3.29
H -0.76 -1.00 -2.95
H 1.27 -0.43 4.04
H -3.18 -0.73 -2.33
H 1.86 1.25 -0.08
H 2.93 0.29 4.16
F -0.54 2.12 -1.93

F[C@@H]1CCS[C@@H](/C=C/c2ccccc2)C1, C13H15FS:

Rotational constants (GHz): 1.476, 0.210, 0.193

30
C13H15FS
H -1.64 -1.13 -1.32
C 0.99 0.23 0.00
H 3.38 -0.13 1.08
C -2.47 -2.39 0.95
H -1.01 -1.01 1.66
C 2.20 2.09 -1.18
H -4.57 -2.30 1.29
C -4.04 -0.61 0.08
F -2.67 -3.18 -0.19
H -4.94 -0.04 0.30
C -3.74 -1.60 1.19
H -0.21 0.85 -1.61
H -3.64 -1.06 2.14
H -0.39 -2.23 0.54
C -1.36 -0.58 -0.42
C 2.19 1.02 -0.28
H 1.06 -0.42 0.87
H 5.46 1.12 0.64
C 3.37 2.79 -1.43
S -2.71 0.61 -0.11
C 4.55 1.39 0.12
H -2.31 -3.09 1.77
H 5.46 3.00 -0.98
H 3.36 3.62 -2.13
C 4.55 2.45 -0.78
C 3.38 0.69 0.37
C -0.14 0.23 -0.72
C -1.23 -1.55 0.73
H -4.19 -1.13 -0.87
H 1.29 2.38 -1.68

F[C@@H]1CCS[C@H](/C=C/c2ccccc2)C1, C13H15FS:

Rotational constants (GHz): 1.393, 0.194, 0.184

30
C13H15FS
C -0.09 -0.09 0.20
H -5.49 1.98 -0.62
H -0.28 -0.92 0.88
H -4.75 -1.82 1.22
C -5.28 0.06 0.33
C -2.53 0.39 -0.08
C 4.33 -0.42 0.28
C -1.10 0.62 -0.31
C -3.44 1.37 -0.50
H 5.38 -0.30 -0.02
H 4.41 1.13 1.79
C -4.39 -0.92 0.74
F 4.06 -1.94 -1.51
H 4.27 -1.23 1.00
H 1.41 1.02 -0.81
H -2.35 -1.54 0.85
C 3.83 0.87 0.90
C 2.06 -1.04 -0.64
C -4.81 1.21 -0.29
H 1.56 -1.35 -1.56
C 3.52 -0.78 -0.94
S 2.11 0.75 1.47
C 1.35 0.20 -0.09
H 3.61 0.01 -1.70
H -3.07 2.26 -0.98
H -0.86 1.46 -0.95
H 3.91 1.70 0.20
C -3.03 -0.76 0.54
H 1.98 -1.86 0.08
H -6.35 -0.07 0.49

F[C@@H]1CCS[C@H](/C=C\c2ccccc2)C1, C13H15FS:

Rotational constants (GHz): 1.017, 0.266, 0.256

30
C13H15FS
C 1.37 -0.10 1.99
C -1.70 2.71 -1.52
H 2.44 0.07 2.10
H -3.71 3.23 -2.06
C -0.74 1.70 -1.42
C 1.39 -2.77 0.56
H 0.32 -2.94 0.42
H 2.80 -2.46 2.16
H -2.59 -0.85 -2.70
H -1.45 3.71 -1.20
H 0.97 3.01 -1.16
C 1.00 -0.05 0.51
H 1.44 -3.50 2.58
H 1.92 -3.62 0.13
C 0.59 2.03 -0.89
H -0.33 -0.37 -1.85
H 0.84 0.70 2.51
S 1.89 -1.34 -0.43
C -3.30 1.15 -2.42
H -4.29 0.94 -2.81
H -0.08 -1.58 2.56
C 1.73 -2.61 2.03
F 1.31 -1.35 3.98
C 1.35 1.28 -0.08
H 2.32 1.67 0.22
C -2.98 2.44 -2.00
C 1.00 -1.42 2.63
H -0.07 -0.23 0.39
C -2.35 0.15 -2.36
C -1.08 0.41 -1.86

FC1CCSCC1, C5H9FS:

Rotational constants (GHz): 3.410, 1.932, 1.519

16
C5H9FS
C -0.04 -1.66 0.16
C -0.03 0.76 0.91
C 0.52 -0.63 1.14
C 0.18 1.30 -0.50
F -1.41 0.73 1.15
C -0.40 0.39 -1.57
H -1.12 -1.74 0.27
S 0.35 -1.25 -1.55
H 0.27 -0.93 2.16
H 0.39 -2.64 0.35
H -0.28 2.28 -0.56
H 0.39 1.45 1.64
H -0.21 0.80 -2.56
H -1.48 0.29 -1.44
H 1.60 -0.59 1.05
H 1.26 1.42 -0.66